Relaxed molecules: calculated positions (Å); atoms in the order of the SMILES, hydrogens last

C#C[C@H]1C=CCC[C@H]1O

{"atoms": ["C", "C", "C", "C", "C", "C", "C", "C", "O", "H", "H", "H", "H", "H", "H", "H", "H", "H", "H"],
 "positions": [[-1.91, 0.795, -2.175], [-1.24, 0.962, -1.186], [-0.375, 1.133, -0.013], [-0.992, 0.499, 1.211], [-0.545, -0.639, 1.744], [0.597, -1.432, 1.18], [0.969, -0.972, -0.226], [1.02, 0.544, -0.289], [1.557, 1.024, -1.504], [-2.522, 0.655, -3.031], [-0.257, 2.206, 0.155], [-1.836, 1.012, 1.653], [-1.026, -1.021, 2.636], [0.338, -2.492, 1.176], [1.461, -1.337, 1.845], [0.225, -1.327, -0.945], [1.937, -1.373, -0.526], [1.689, 0.912, 0.491], [0.911, 0.85, -2.195]]}

Bonds of each atom but hydrogen, with their lengths:
C1: C2 1.206, H10 1.062
C2: C1 1.206, C3 1.467
C3: C2 1.467, C4 1.510, C8 1.539, H11 1.092
C4: C3 1.510, C5 1.334, H12 1.082
C5: C4 1.334, C6 1.500, H13 1.083
C6: C5 1.500, C7 1.525, H14 1.091, H15 1.094
C7: C6 1.525, C8 1.518, H16 1.094, H17 1.090
C8: C3 1.539, C7 1.518, O9 1.412, H18 1.092
O9: C8 1.412, H19 0.962

Double bond: C4=C5
Triple bond: C1#C2

Angles: C1–C2–C3 177°, C2–C3–C4 111°, C2–C3–C8 110°, C4–C3–C8 111°, C3–C4–C5 123°, C4–C5–C6 124°, C5–C6–C7 112°, C6–C7–C8 110°, C3–C8–C7 110°, C3–C8–O9 112°, C7–C8–O9 113°

C=CCC(O)(CC=C)OC

{"atoms": ["C", "C", "C", "C", "O", "C", "C", "C", "O", "C", "H", "H", "H", "H", "H", "H", "H", "H", "H", "H", "H", "H", "H", "H"],
 "positions": [[-0.035, 2.422, -2.348], [-0.46, 1.272, -1.827], [0.447, 0.154, -1.418], [0.254, -0.306, 0.026], [1.284, -1.237, 0.254], [-1.114, -0.953, 0.256], [-1.238, -1.496, 1.645], [-1.196, -2.797, 1.935], [0.312, 0.755, 0.953], [1.513, 1.509, 0.927], [-0.73, 3.193, -2.646], [1.019, 2.617, -2.496], [-1.525, 1.118, -1.704], [0.283, -0.72, -2.05], [1.488, 0.447, -1.552], [1.072, -1.699, 1.072], [-1.883, -0.202, 0.079], [-1.235, -1.756, -0.473], [-1.329, -0.771, 2.444], [-1.267, -3.151, 2.953], [-1.102, -3.542, 1.154], [2.386, 0.857, 0.93], [1.512, 2.117, 1.828], [1.548, 2.168, 0.057]]}

Bonds of each atom but hydrogen, with their lengths:
C1: C2 1.332, H11 1.080, H12 1.082
C2: C1 1.332, C3 1.497, H13 1.083
C3: C2 1.497, C4 1.528, H14 1.091, H15 1.090
C4: C3 1.528, O5 1.407, C6 1.531, O9 1.410
O5: C4 1.407, H16 0.963
C6: C4 1.531, C7 1.497, H17 1.089, H18 1.091
C7: C6 1.497, C8 1.334, H19 1.083
C8: C7 1.334, H20 1.080, H21 1.083
O9: C4 1.410, C10 1.418
C10: O9 1.418, H22 1.090, H23 1.087, H24 1.092

Double bonds: C1=C2, C7=C8

Angles: C1–C2–C3 124°, C2–C3–C4 114°, C3–C4–O5 105°, C3–C4–C6 112°, C3–C4–O9 113°, O5–C4–C6 111°, O5–C4–O9 111°, C6–C4–O9 105°, C4–C6–C7 112°, C6–C7–C8 124°, C4–O9–C10 115°

C[S@](=O)[C@@H](Br)CC=O

{"atoms": ["C", "S", "O", "C", "Br", "C", "C", "O", "H", "H", "H", "H", "H", "H", "H"],
 "positions": [[-1.555, -1.609, -0.006], [-0.709, -0.904, -1.425], [0.529, -1.702, -1.6], [-0.129, 0.654, -0.669], [-1.648, 1.779, -0.254], [0.782, 0.439, 0.512], [1.71, 1.603, 0.75], [1.827, 2.537, -0.003], [-1.955, -2.559, -0.349], [-2.361, -0.954, 0.316], [-0.831, -1.782, 0.788], [0.4, 1.162, -1.472], [0.227, 0.236, 1.429], [1.407, -0.441, 0.307], [2.309, 1.543, 1.674]]}

Bonds of each atom but hydrogen, with their lengths:
C1: S2 1.796, H9 1.086, H10 1.087, H11 1.088
S2: C1 1.796, O3 1.483, C4 1.826
O3: S2 1.483
C4: S2 1.826, Br5 1.935, C6 1.507, H12 1.088
Br5: C4 1.935
C6: C4 1.507, C7 1.508, H13 1.091, H14 1.099
C7: C6 1.508, O8 1.205, H15 1.103
O8: C7 1.205

Double bonds: S2=O3, C7=O8

Angles: C1–S2–O3 106°, C1–S2–C4 99°, O3–S2–C4 104°, S2–C4–Br5 110°, S2–C4–C6 113°, Br5–C4–C6 113°, C4–C6–C7 113°, C6–C7–O8 124°

CC(=O)O[C@H](COC(F)(F)F)C1CC1

{"atoms": ["C", "C", "O", "O", "C", "C", "O", "C", "F", "F", "F", "C", "C", "C", "H", "H", "H", "H", "H", "H", "H", "H", "H", "H", "H"],
 "positions": [[-2.773, -0.258, -1.953], [-1.308, -0.085, -1.692], [-0.449, -0.038, -2.534], [-1.073, 0.014, -0.367], [0.3, 0.154, 0.038], [0.456, -0.677, 1.284], [0.324, -2.052, 0.897], [0.292, -2.926, 1.907], [-0.759, -2.744, 2.715], [1.382, -2.854, 2.683], [0.221, -4.144, 1.404], [0.626, 1.591, 0.296], [2.056, 2.032, 0.144], [1.026, 2.46, -0.862], [-3.138, -1.134, -1.421], [-3.314, 0.608, -1.574], [-2.94, -0.367, -3.018], [0.937, -0.241, -0.754], [-0.315, -0.422, 2.011], [1.443, -0.514, 1.716], [0.046, 2.057, 1.083], [2.776, 1.288, -0.163], [2.431, 2.767, 0.839], [0.705, 3.489, -0.847], [1.048, 1.991, -1.834]]}

Bonds of each atom but hydrogen, with their lengths:
C1: C2 1.498, H15 1.088, H16 1.089, H17 1.084
C2: C1 1.498, O3 1.204, O4 1.349
O3: C2 1.204
O4: C2 1.349, C5 1.438
C5: O4 1.438, C6 1.506, C12 1.496, H18 1.090
C6: C5 1.506, O7 1.435, H19 1.090, H20 1.090
O7: C6 1.435, C8 1.336
C8: O7 1.336, F9 1.338, F10 1.340, F11 1.320
F9: C8 1.338
F10: C8 1.340
F11: C8 1.320
C12: C5 1.496, C13 1.504, C14 1.502, H21 1.083
C13: C12 1.504, C14 1.502, H22 1.080, H23 1.079
C14: C12 1.502, C13 1.502, H24 1.078, H25 1.079

Double bond: C2=O3

Angles: C1–C2–O3 125°, C1–C2–O4 110°, O3–C2–O4 124°, C2–O4–C5 117°, O4–C5–C6 106°, O4–C5–C12 110°, C6–C5–C12 111°, C5–C6–O7 107°, C6–O7–C8 115°, O7–C8–F9 113°, O7–C8–F10 113°, O7–C8–F11 108°, F9–C8–F10 106°, F9–C8–F11 108°, F10–C8–F11 108°, C5–C12–C13 118°, C5–C12–C14 119°, C13–C12–C14 60°, C12–C13–C14 60°, C12–C14–C13 60°

CC#C/C=C/C=C\C=C\Cc1ccccc1

{"atoms": ["C", "C", "C", "C", "C", "C", "C", "C", "C", "C", "C", "C", "C", "C", "C", "C", "H", "H", "H", "H", "H", "H", "H", "H", "H", "H", "H", "H", "H", "H", "H", "H"],
 "positions": [[-1.237, -5.377, -1.733], [-1.868, -4.112, -1.373], [-2.379, -3.058, -1.069], [-3.005, -1.832, -0.719], [-2.329, -0.726, -0.346], [-2.994, 0.506, 0.005], [-2.389, 1.652, 0.39], [-0.96, 1.851, 0.524], [-0.425, 3.017, 0.916], [1.044, 3.291, 1.082], [1.924, 2.117, 0.757], [2.241, 1.175, 1.735], [3.006, 0.056, 1.425], [3.465, -0.136, 0.127], [3.158, 0.8, -0.856], [2.391, 1.916, -0.541], [-0.896, -5.904, -0.843], [-0.376, -5.207, -2.377], [-1.937, -6.021, -2.261], [-4.089, -1.803, -0.757], [-1.248, -0.77, -0.311], [-4.078, 0.495, -0.05], [-3.016, 2.505, 0.623], [-0.3, 1.024, 0.298], [-1.09, 3.846, 1.143], [1.316, 4.141, 0.451], [1.225, 3.613, 2.111], [1.879, 1.317, 2.746], [3.242, -0.665, 2.195], [4.059, -1.006, -0.117], [3.514, 0.659, -1.867], [2.149, 2.639, -1.309]]}

Bonds of each atom but hydrogen, with their lengths:
C1: C2 1.459, H17 1.089, H18 1.089, H19 1.088
C2: C1 1.459, C3 1.210
C3: C2 1.210, C4 1.420
C4: C3 1.420, C5 1.349, H20 1.085
C5: C4 1.349, C6 1.443, H21 1.082
C6: C5 1.443, C7 1.352, H22 1.085
C7: C6 1.352, C8 1.449, H23 1.084
C8: C7 1.449, C9 1.341, H24 1.082
C9: C8 1.341, C10 1.504, H25 1.087
C10: C9 1.504, C11 1.503, H26 1.093, H27 1.093
C11: C10 1.503, C12 1.394, C16 1.394
C12: C11 1.394, C13 1.390, H28 1.083
C13: C12 1.390, C14 1.390, H29 1.081
C14: C13 1.390, C15 1.392, H30 1.081
C15: C14 1.392, C16 1.390, H31 1.081
C16: C11 1.394, C15 1.390, H32 1.082

Double bonds: C4=C5, C6=C7, C8=C9
Triple bond: C2#C3
Aromatic bonds: C11:C12, C11:C16, C12:C13, C13:C14, C14:C15, C15:C16

Angles: C1–C2–C3 179°, C2–C3–C4 179°, C3–C4–C5 124°, C4–C5–C6 122°, C5–C6–C7 126°, C6–C7–C8 126°, C7–C8–C9 123°, C8–C9–C10 125°, C9–C10–C11 114°, C10–C11–C12 121°, C10–C11–C16 121°, C12–C11–C16 119°, C11–C12–C13 121°, C12–C13–C14 120°, C13–C14–C15 120°, C14–C15–C16 120°, C11–C16–C15 121°

Cc1ccc(-c2ccc([N+](=O)[O-])s2)cc1

{"atoms": ["C", "C", "C", "C", "C", "C", "C", "C", "C", "N", "O", "O", "S", "C", "C", "H", "H", "H", "H", "H", "H", "H", "H", "H"],
 "positions": [[1.792, 1.942, -3.613], [1.166, 1.297, -2.41], [1.509, -0.003, -2.038], [0.952, -0.599, -0.916], [0.033, 0.096, -0.124], [-0.574, -0.522, 1.057], [-1.813, -0.265, 1.602], [-2.093, -1.048, 2.742], [-1.048, -1.879, 3.028], [-0.986, -2.82, 4.108], [0.038, -3.488, 4.205], [-1.952, -2.89, 4.854], [0.272, -1.728, 1.95], [-0.309, 1.399, -0.489], [0.246, 1.984, -1.619], [1.915, 1.224, -4.422], [1.186, 2.769, -3.976], [2.78, 2.335, -3.369], [2.213, -0.562, -2.641], [1.216, -1.618, -0.666], [-2.504, 0.445, 1.175], [-3.001, -1.026, 3.323], [-1.002, 1.962, 0.122], [-0.033, 2.995, -1.886]]}

Bonds of each atom but hydrogen, with their lengths:
C1: C2 1.502, H16 1.089, H17 1.088, H18 1.091
C2: C1 1.502, C3 1.395, C15 1.394
C3: C2 1.395, C4 1.387, H19 1.082
C4: C3 1.387, C5 1.398, H20 1.082
C5: C4 1.398, C6 1.465, C14 1.396
C6: C5 1.465, C7 1.378, S13 1.723
C7: C6 1.378, C8 1.411, H21 1.079
C8: C7 1.411, C9 1.365, H22 1.078
C9: C8 1.365, N10 1.434, S13 1.711
N10: C9 1.434, O11 1.226, O12 1.223
O11: N10 1.226
O12: N10 1.223
S13: C6 1.723, C9 1.711
C14: C5 1.396, C15 1.388, H23 1.082
C15: C2 1.394, C14 1.388, H24 1.082

Double bond: N10=O11
Aromatic bonds: C2:C3, C2:C15, C3:C4, C4:C5, C5:C14, C6:C7, C6:S13, C7:C8, C8:C9, C9:S13, C14:C15

Angles: C1–C2–C3 121°, C1–C2–C15 121°, C3–C2–C15 118°, C2–C3–C4 121°, C3–C4–C5 121°, C4–C5–C6 121°, C4–C5–C14 118°, C6–C5–C14 120°, C5–C6–C7 128°, C5–C6–S13 121°, C7–C6–S13 112°, C6–C7–C8 113°, C7–C8–C9 111°, C8–C9–N10 126°, C8–C9–S13 114°, N10–C9–S13 120°, C9–N10–O11 117°, C9–N10–O12 118°, O11–N10–O12 125°, C6–S13–C9 91°, C5–C14–C15 121°, C2–C15–C14 121°